# Proton affinities, calculated (gas phase, 298.15 K, ±0.5 kcal/mol)

## C#Cc1cnc(Cc2ccccc2)nc1

{"ion_formed": "C#Cc1cnc(Cc2ccccc2)[nH+]c1", "atom": "N", "proton_affinity_kcal_per_mol": 222.2}

## NC(=O)c1ncsn1

{"ion_formed": "NC(=[OH+])c1ncsn1", "atom": "O", "proton_affinity_kcal_per_mol": 212.2}
{"ion_formed": "NC(=O)c1nsc[nH+]1", "atom": "N", "proton_affinity_kcal_per_mol": 210.0}
{"ion_formed": "NC(=O)c1ncs[nH+]1", "atom": "N", "proton_affinity_kcal_per_mol": 204.0}

## C#CCCC(CC=O)C(=O)OC

{"ion_formed": "C#CCCC(CC=O)C(=[OH+])OC", "atom": "O", "proton_affinity_kcal_per_mol": 212.3}